## Cactus cut from silver, Ag38, computed

Root-mean-square spreads of the atoms along three axes (Å): as cut 4.7 × 2.6 × 1.4, relaxed 2.9 × 2.3 × 1.9

Energy released: 13.3 eV, error not measured

* * *

## Cactus cut from silver, Ag38, heated, 1.5 ps at each temperature

{"temperature (K)": "300", "bonds left from before heating": "100%", "pieces": "1", "outcome": "bends but holds"}
{"temperature (K)": "700", "bonds left from before heating": "96%", "pieces": "1", "outcome": "bends but holds"}
{"temperature (K)": "1100", "bonds left from before heating": "85%", "pieces": "1", "outcome": "rearranges"}
{"temperature (K)": "1600", "bonds left from before heating": "69%", "pieces": "1", "outcome": "loses its order and draws into a ball"}
{"temperature (K)": "2200", "bonds left from before heating": "57%", "pieces": "1", "outcome": "loses its order and draws into a ball"}